Bond dissociation enthalpies, computed (isolated molecules, 298.15 K, ±0.02 eV)

COC(=O)C=CC(F)(F)F

bond	radicals formed	bond dissociation enthalpy (eV)
C-O	methyl radical ([CH3]) + [O]C(=O)C=CC(F)(F)F	3.895
C-O	methoxy radical (C[O]) + O=[C]C=CC(F)(F)F	4.268
C-C	CO[C]=O + [CH]=CC(F)(F)F	4.579
C-C	[CH]=CC(=O)OC + F[C](F)F	4.727
C-F	COC(=O)C=C[C](F)F + fluorine atom ([F])	4.811
C-H	[CH2]OC(=O)C=CC(F)(F)F + hydrogen atom ([H])	4.313
C-H	COC(=O)[C]=CC(F)(F)F + hydrogen atom ([H])	4.953
C-H	COC(=O)C=[C]C(F)(F)F + hydrogen atom ([H])	5.016

CC(C)CC(N)CC(F)(F)F

bond	radicals formed	bond dissociation enthalpy (eV)
C-C	methyl radical ([CH3]) + C[CH]CC(N)CC(F)(F)F	3.779
C-C	isopropyl radical (C[CH]C) + [CH2]C(N)CC(F)(F)F	3.801
C-C	[CH2]C(C)C + N[CH]CC(F)(F)F	3.519
C-N	CC(C)C[CH]CC(F)(F)F + amino radical ([NH2])	3.706
C-C	CC(C)C[CH]N + [CH2]C(F)(F)F	3.691
C-C	[CH2]C(N)CC(C)C + F[C](F)F	4.385
C-F	CC(C)CC(N)C[C](F)F + fluorine atom ([F])	5.512
C-H	[CH2]C(C)CC(N)CC(F)(F)F + hydrogen atom ([H])	4.388
C-H	C[C](C)CC(N)CC(F)(F)F + hydrogen atom ([H])	4.164
C-H	CC(C)[CH]C(N)CC(F)(F)F + hydrogen atom ([H])	4.318
C-H	CC(C)C[C](N)CC(F)(F)F + hydrogen atom ([H])	3.900
N-H	CC(C)CC([NH])CC(F)(F)F + hydrogen atom ([H])	4.392
C-H	CC(C)CC(N)[CH]C(F)(F)F + hydrogen atom ([H])	4.426

O=CC1CC(=O)N1

bond	radicals formed	bond dissociation enthalpy (eV)
C-C	formyl radical ([CH]=O) + O=C1C[CH]N1	3.499
C-H	O=[C]C1CC(=O)N1 + hydrogen atom ([H])	3.904
C-H	O=C[C]1CC(=O)N1 + hydrogen atom ([H])	3.608
C-H	O=CC1[CH]C(=O)N1 + hydrogen atom ([H])	4.385
N-H	O=CC1CC(=O)[N]1 + hydrogen atom ([H])	4.712